Computed effects of one substituent (isolated molecules, 298.15 K, from a machine-learned potential, ±2 kJ/mol):

Bond dissociation enthalpy:

substituent,molecule,product,bond dissociation enthalpy (kJ/mol)
bromo,O=S(=O)(CBr)NCCO,O=[S](=O)NCCO + [CH2]Br,292.0
chloro,O=S(=O)(CCl)NCCO,O=[S](=O)NCCO + [CH2]Cl,286.1
methyl,CCS(=O)(=O)NCCO,[CH2]C + O=[S](=O)NCCO,312.0
methoxy,COCS(=O)(=O)NCCO,[CH2]OC + O=[S](=O)NCCO,293.3
cyclopropyl,O=S(=O)(CC1CC1)NCCO,O=[S](=O)NCCO + [CH2]C1CC1,303.3
isopropyl,CC(C)CS(=O)(=O)NCCO,[CH2]C(C)C + O=[S](=O)NCCO,311.0
carbamoyl,NC(=O)CS(=O)(=O)NCCO,[CH2]C(N)=O + O=[S](=O)NCCO,310.7
nitro,O=[N+]([O-])CS(=O)(=O)NCCO,[CH2][N+](=O)[O-] + O=[S](=O)NCCO,286.8
hydroxy,O=S(=O)(CO)NCCO,O=[S](=O)NCCO + [CH2]O,296.0
aminomethyl,NCCS(=O)(=O)NCCO,[CH2]CN + O=[S](=O)NCCO,324.3
acetoxy,CC(=O)OCS(=O)(=O)NCCO,[CH2]OC(C)=O + O=[S](=O)NCCO,291.3
ethyl,CCCS(=O)(=O)NCCO,[CH2]CC + O=[S](=O)NCCO,313.3
phenyl,O=S(=O)(Cc1ccccc1)NCCO,O=[S](=O)NCCO + [CH2]c1ccccc1,267.5
mercapto,O=S(=O)(CS)NCCO,O=[S](=O)NCCO + [CH2]S,282.2
amino,NCS(=O)(=O)NCCO,[CH2]N + O=[S](=O)NCCO,288.8
tert-butyl,CC(C)(C)CS(=O)(=O)NCCO,[CH2]C(C)(C)C + O=[S](=O)NCCO,307.6
fluoro,O=S(=O)(CF)NCCO,O=[S](=O)NCCO + [CH2]F,294.4
ethynyl,C#CCS(=O)(=O)NCCO,C#C[CH2] + O=[S](=O)NCCO,254.7
trifluoromethyl,O=S(=O)(CC(F)(F)F)NCCO,O=[S](=O)NCCO + [CH2]C(F)(F)F,294.5
cyano,N#CCS(=O)(=O)NCCO,[CH2]C#N + O=[S](=O)NCCO,263.8

substituent	molecule	product	bond dissociation enthalpy (kJ/mol)
dihydroxyboryl	OB(O)c1cccc(Br)c1	OB(O)c1cc[c]c(Br)c1 + [H]	476.5
formyl	O=Cc1cccc(Br)c1	O=Cc1cc[c]c(Br)c1 + [H]	477.8
H	bromobenzene, Brc1ccccc1	Brc1[c]cccc1 + [H]	477.1
propargyl	C#CCc1cccc(Br)c1	C#CCc1cc[c]c(Br)c1 + [H]	478.4
2-oxopropyl	CC(=O)Cc1cccc(Br)c1	CC(=O)Cc1cc[c]c(Br)c1 + [H]	478.1
4-cyanophenyl	N#Cc1ccc(-c2cccc(Br)c2)cc1	N#Cc1ccc(-c2cc[c]c(Br)c2)cc1 + [H]	479.1
2-hydroxyethyl	OCCc1cccc(Br)c1	OCCc1cc[c]c(Br)c1 + [H]	478.5
cyclopropyl	Brc1cccc(C2CC2)c1	Brc1[c]ccc(C2CC2)c1 + [H]	478.9
aminomethyl	NCc1cccc(Br)c1	NCc1cc[c]c(Br)c1 + [H]	477.9
trimethylsilyl	C[Si](C)(C)c1cccc(Br)c1	C[Si](C)(C)c1cc[c]c(Br)c1 + [H]	476.2
acetamido	CC(=O)Nc1cccc(Br)c1	CC(=O)Nc1cc[c]c(Br)c1 + [H]	480.3
carboxymethyl	O=C(O)Cc1cccc(Br)c1	O=C(O)Cc1cc[c]c(Br)c1 + [H]	478.4
acetoxy	CC(=O)Oc1cccc(Br)c1	CC(=O)Oc1cc[c]c(Br)c1 + [H]	479.7
amino	Nc1cccc(Br)c1	Nc1cc[c]c(Br)c1 + [H]	481.4
vinyl	C=Cc1cccc(Br)c1	C=Cc1cc[c]c(Br)c1 + [H]	478.6
2-furyl	Brc1cccc(-c2ccco2)c1	Brc1[c]ccc(-c2ccco2)c1 + [H]	479.0

Deprotonation enthalpy:

substituent,molecule,product,deprotonation enthalpy (kJ/mol)
ethynyl,C#CCOC(=O)C(N)C=C,C#CCOC(=O)[C-](N)C=C,1466.6
fluoro,C=CC(N)C(=O)OCF,C=C[C-](N)C(=O)OCF,1448.9
aminomethyl,C=CC(N)C(=O)OCCN,C=C[C-](N)C(=O)OCCN,1471.0
mercapto,C=CC(N)C(=O)OCS,C=C[C-](N)C(=O)OCS,1470.4
acetamido,C=CC(N)C(=O)OCNC(C)=O,C=C[C-](N)C(=O)OCNC(C)=O,1445.7
formyl,C=CC(N)C(=O)OCC=O,C=C[C-](N)C(=O)OCC=O,1442.7
carboxy,C=CC(N)C(=O)OCC(=O)O,C=C[C-](N)C(=O)OCC(=O)O,1401.8
tert-butyl,C=CC(N)C(=O)OCC(C)(C)C,C=C[C-](N)C(=O)OCC(C)(C)C,1475.8
phenyl,C=CC(N)C(=O)OCc1ccccc1,C=C[C-](N)C(=O)OCc1ccccc1,1471.0
methoxycarbonyl,C=CC(N)C(=O)OCC(=O)OC,C=C[C-](N)C(=O)OCC(=O)OC,1469.6
benzyl,C=CC(N)C(=O)OCCc1ccccc1,C=C[C-](N)C(=O)OCCc1ccccc1,1464.5
isopropyl,C=CC(N)C(=O)OCC(C)C,C=C[C-](N)C(=O)OCC(C)C,1479.9
methoxy,C=CC(N)C(=O)OCOC,C=C[C-](N)C(=O)OCOC,1469.5
acetyl,C=CC(N)C(=O)OCC(C)=O,C=C[C-](N)C(=O)OCC(C)=O,1447.1
dimethylamino,C=CC(N)C(=O)OCN(C)C,C=C[C-](N)C(=O)OCN(C)C,1474.5
ethyl,C=CC(N)C(=O)OCCC,C=C[C-](N)C(=O)OCCC,1488.8
cyclopropyl,C=CC(N)C(=O)OCC1CC1,C=C[C-](N)C(=O)OCC1CC1,1481.6
acetoxy,C=CC(N)C(=O)OCOC(C)=O,C=C[C-](N)C(=O)OCOC(C)=O,1452.3
trifluoromethyl,C=CC(N)C(=O)OCC(F)(F)F,C=C[C-](N)C(=O)OCC(F)(F)F,1445.9
nitro,C=CC(N)C(=O)OC[N+](=O)[O-],C=C[C-](N)C(=O)OC[N+](=O)[O-],1425.6